Enthalpies of isomers, calculated (isolated molecules, 298.15 K)

C7H6FNO3 (±0.5 kcal/mol):

| isomer | ΔH relative to the lowest isomer listed (kcal/mol) |
| --- | --- |
| COC(=O)c1cc(O)nc(F)c1 | 0.0 |
| COC(=O)Oc1cnccc1F | 19.1 |
| O=[N+]([O-])c1cccc(OCF)c1 | 80.3 |
| O=[N+]([O-])COc1cccc(F)c1 | 85.1 |
| O=[N+]([O-])Oc1cccc(CF)c1 | 106.1 |

C7H14N2O2 (±0.2 kcal/mol):

| isomer | ΔH relative to the lowest isomer listed (kcal/mol) |
| --- | --- |
| C/N=C(\CCC(=O)O)N(C)C | 0.0 |
| C/N=C(/CCC(=O)O)N(C)C | 1.1 |